Calculated conformers of COC(=O)N1CCC[C@@H]1/C=C\[C@@H]1Cc2ccccc2O1 (gas phase, atoms numbered as in the SMILES, hydrogens last, from a machine-learned potential, ±0.1 kcal/mol)

conformer: shape | relative energy (kcal/mol)
- 1: C1-O2-C3-O4 0°; O2-C3-N5-C6 16°; C8-C9-C10-C11 104°; C10-C11-C12-C13 69° | 0.00
- 2: C1-O2-C3-O4 5°; O2-C3-N5-C6 -164°; C8-C9-C10-C11 131°; C10-C11-C12-C13 -118° | 0.60
- 3: C1-O2-C3-O4 -2°; O2-C3-N5-C6 -173°; C8-C9-C10-C11 130°; C10-C11-C12-C13 106° | 0.71
- 4: C1-O2-C3-O4 -1°; O2-C3-N5-C6 8°; C8-C9-C10-C11 133°; C10-C11-C12-C13 -83° | 1.05